Calculated positions (Å), a relaxed molecule. Atoms in the order of the SMILES, hydrogens last

# COCOCC=O

15
COCOCC=O
C -0.726 -1.499 1.135
O -0.590 -1.114 -0.223
C -1.206 0.106 -0.500
O -0.489 1.207 -0.008
C 0.737 1.395 -0.682
C 1.829 0.453 -0.222
O 2.798 0.205 -0.895
H -0.201 -2.441 1.252
H -1.780 -1.637 1.387
H -0.295 -0.754 1.806
H -2.190 0.165 -0.033
H -1.283 0.160 -1.587
H 0.624 1.299 -1.765
H 1.064 2.411 -0.457
H 1.707 0.042 0.793

Bonds of each atom but hydrogen, with their lengths:
C1: O2 1.418, H8 1.085, H9 1.092, H10 1.091
O2: C1 1.418, C3 1.394
C3: O2 1.394, O4 1.403, H11 1.091, H12 1.091
O4: C3 1.403, C5 1.412
C5: O4 1.412, C6 1.514, H13 1.093, H14 1.091
C6: C5 1.514, O7 1.206, H15 1.102
O7: C6 1.206